## Calculated enthalpies of homolysis (isolated molecules, 298.15 K, some bonds left out, machine-learned potential, ±1.9 kJ/mol)

### c1cc2cscc2nn1

{"bond": "C-H", "radicals_formed": "[c]1scc2ccnnc12 + [H] (hydrogen atom)", "enthalpy_of_homolysis_kj_per_mol": 502}
{"bond": "C-H", "radicals_formed": "[c]1scc2nnccc12 + [H] (hydrogen atom)", "enthalpy_of_homolysis_kj_per_mol": 493}
{"bond": "C-H", "radicals_formed": "[c]1cc2cscc2nn1 + [H] (hydrogen atom)", "enthalpy_of_homolysis_kj_per_mol": 466}
{"bond": "C-H", "radicals_formed": "[c]1cnnc2cscc12 + [H] (hydrogen atom)", "enthalpy_of_homolysis_kj_per_mol": 464}

### CC(C)c1nnno1

{"bond": "C-H", "radicals_formed": "[CH2]C(C)c1nnno1 + [H] (hydrogen atom)", "enthalpy_of_homolysis_kj_per_mol": 431}
{"bond": "C-H", "radicals_formed": "C[C](C)c1nnno1 + [H] (hydrogen atom)", "enthalpy_of_homolysis_kj_per_mol": 364}
{"bond": "C-C", "radicals_formed": "[CH3] (methyl radical) + C[CH]c1nnno1", "enthalpy_of_homolysis_kj_per_mol": 334}

### NC(O)C(=O)OCO

{"bond": "O-H", "radicals_formed": "NC([O])C(=O)OCO + [H] (hydrogen atom)", "enthalpy_of_homolysis_kj_per_mol": 456}
{"bond": "O-H", "radicals_formed": "NC(O)C(=O)OC[O] + [H] (hydrogen atom)", "enthalpy_of_homolysis_kj_per_mol": 450}
{"bond": "N-H", "radicals_formed": "[NH]C(O)C(=O)OCO + [H] (hydrogen atom)", "enthalpy_of_homolysis_kj_per_mol": 432}
{"bond": "C-O", "radicals_formed": "[CH2]OC(=O)C(N)O + [OH] (hydroxyl radical)", "enthalpy_of_homolysis_kj_per_mol": 421}
{"bond": "C-O", "radicals_formed": "NC(O)[C]=O + [O]CO", "enthalpy_of_homolysis_kj_per_mol": 419}
{"bond": "C-H", "radicals_formed": "NC(O)C(=O)O[CH]O + [H] (hydrogen atom)", "enthalpy_of_homolysis_kj_per_mol": 412}
{"bond": "C-C", "radicals_formed": "N[CH]O + O=[C]OCO", "enthalpy_of_homolysis_kj_per_mol": 371}
{"bond": "C-O", "radicals_formed": "N[CH]C(=O)OCO + [OH] (hydroxyl radical)", "enthalpy_of_homolysis_kj_per_mol": 330}
{"bond": "C-H", "radicals_formed": "N[C](O)C(=O)OCO + [H] (hydrogen atom)", "enthalpy_of_homolysis_kj_per_mol": 321}
{"bond": "C-N", "radicals_formed": "[NH2] (amino radical) + O=C([CH]O)OCO", "enthalpy_of_homolysis_kj_per_mol": 314}

### NC(=O)CC(O)=CBr

{"bond": "N-H", "radicals_formed": "[NH]C(=O)CC(O)=CBr + [H] (hydrogen atom)", "enthalpy_of_homolysis_kj_per_mol": 479}
{"bond": "C-H", "radicals_formed": "NC(=O)CC(O)=[C]Br + [H] (hydrogen atom)", "enthalpy_of_homolysis_kj_per_mol": 473}
{"bond": "C-O", "radicals_formed": "NC(=O)C[C]=CBr + [OH] (hydroxyl radical)", "enthalpy_of_homolysis_kj_per_mol": 458}
{"bond": "C-C", "radicals_formed": "[CH2]C(N)=O + O[C]=CBr", "enthalpy_of_homolysis_kj_per_mol": 424}
{"bond": "C-N", "radicals_formed": "[NH2] (amino radical) + O=[C]CC(O)=CBr", "enthalpy_of_homolysis_kj_per_mol": 423}
{"bond": "C-Br", "radicals_formed": "[CH]=C(O)CC(N)=O + [Br] (bromine atom)", "enthalpy_of_homolysis_kj_per_mol": 352}
{"bond": "O-H", "radicals_formed": "NC(=O)CC([O])=CBr + [H] (hydrogen atom)", "enthalpy_of_homolysis_kj_per_mol": 350}
{"bond": "C-H", "radicals_formed": "NC(=O)[CH]C(O)=CBr + [H] (hydrogen atom)", "enthalpy_of_homolysis_kj_per_mol": 334}
{"bond": "C-C", "radicals_formed": "N[C]=O + [CH2]C(O)=CBr", "enthalpy_of_homolysis_kj_per_mol": 314}

### OB(O)N=CC=CF

{"bond": "B-O", "radicals_formed": "[OH] (hydroxyl radical) + O[B]N=CC=CF", "enthalpy_of_homolysis_kj_per_mol": 544}
{"bond": "C-F", "radicals_formed": "[CH]=CC=NB(O)O + [F] (fluorine atom)", "enthalpy_of_homolysis_kj_per_mol": 520}
{"bond": "O-H", "radicals_formed": "[O]B(O)N=CC=CF + [H] (hydrogen atom)", "enthalpy_of_homolysis_kj_per_mol": 475}
{"bond": "C-H", "radicals_formed": "OB(O)N=CC=[C]F + [H] (hydrogen atom)", "enthalpy_of_homolysis_kj_per_mol": 472}
{"bond": "C-H", "radicals_formed": "OB(O)N=C[C]=CF + [H] (hydrogen atom)", "enthalpy_of_homolysis_kj_per_mol": 468}
{"bond": "B-N", "radicals_formed": "O[B]O + [N]=CC=CF", "enthalpy_of_homolysis_kj_per_mol": 446}
{"bond": "C-C", "radicals_formed": "[CH]=NB(O)O + [CH]=CF", "enthalpy_of_homolysis_kj_per_mol": 433}
{"bond": "C-H", "radicals_formed": "OB(O)N=[C]C=CF + [H] (hydrogen atom)", "enthalpy_of_homolysis_kj_per_mol": 390}

### O=[N+]([O-])OCC=CCO

{"bond": "C-H", "radicals_formed": "O=[N+]([O-])OC[C]=CCO + [H] (hydrogen atom)", "enthalpy_of_homolysis_kj_per_mol": 457}
{"bond": "C-H", "radicals_formed": "O=[N+]([O-])OCC=[C]CO + [H] (hydrogen atom)", "enthalpy_of_homolysis_kj_per_mol": 453}
{"bond": "O-H", "radicals_formed": "[O]CC=CCO[N+](=O)[O-] + [H] (hydrogen atom)", "enthalpy_of_homolysis_kj_per_mol": 441}
{"bond": "C-C", "radicals_formed": "[CH2]O[N+](=O)[O-] + [CH]=CCO", "enthalpy_of_homolysis_kj_per_mol": 422}
{"bond": "C-C", "radicals_formed": "[CH]=CCO[N+](=O)[O-] + [CH2]O", "enthalpy_of_homolysis_kj_per_mol": 412}
{"bond": "C-H", "radicals_formed": "O=[N+]([O-])O[CH]C=CCO + [H] (hydrogen atom)", "enthalpy_of_homolysis_kj_per_mol": 356}
{"bond": "C-H", "radicals_formed": "O=[N+]([O-])OCC=C[CH]O + [H] (hydrogen atom)", "enthalpy_of_homolysis_kj_per_mol": 332}
{"bond": "C-O", "radicals_formed": "[CH2]C=CCO[N+](=O)[O-] + [OH] (hydroxyl radical)", "enthalpy_of_homolysis_kj_per_mol": 330}
{"bond": "C-O", "radicals_formed": "[O][N+](=O)[O-] + [CH2]C=CCO", "enthalpy_of_homolysis_kj_per_mol": 283}
{"bond": "N-O", "radicals_formed": "O=[N+][O-] + [O]CC=CCO", "enthalpy_of_homolysis_kj_per_mol": 174}

### O=[N+]([O-])CCCCl

{"bond": "C-H", "radicals_formed": "O=[N+]([O-])C[CH]CCl + [H] (hydrogen atom)", "enthalpy_of_homolysis_kj_per_mol": 419}
{"bond": "C-H", "radicals_formed": "O=[N+]([O-])CC[CH]Cl + [H] (hydrogen atom)", "enthalpy_of_homolysis_kj_per_mol": 410}
{"bond": "C-H", "radicals_formed": "O=[N+]([O-])[CH]CCCl + [H] (hydrogen atom)", "enthalpy_of_homolysis_kj_per_mol": 407}
{"bond": "C-C", "radicals_formed": "[CH2][N+](=O)[O-] + [CH2]CCl", "enthalpy_of_homolysis_kj_per_mol": 378}
{"bond": "C-C", "radicals_formed": "[CH2]C[N+](=O)[O-] + [CH2]Cl", "enthalpy_of_homolysis_kj_per_mol": 376}
{"bond": "C-Cl", "radicals_formed": "[CH2]CC[N+](=O)[O-] + [Cl] (chlorine atom)", "enthalpy_of_homolysis_kj_per_mol": 355}
{"bond": "C-N", "radicals_formed": "O=[N+][O-] + [CH2]CCCl", "enthalpy_of_homolysis_kj_per_mol": 259}